Distorted molecules, calculated positions (Å) and forces (eV/Å, ±0.009). Atoms in the order of the SMILES, hydrogens last

## C[S@@](=O)c1cccc(/C=C/c2ccc(F)cc2)c1

Energy above the relaxed shape: 3.22 eV

atom x y z Fx Fy Fz
C1 3.62 -2.87 -2.35 -4.20 2.26 7.35
S2 3.74 -1.01 -2.09 0.49 -1.91 -0.05
O3 2.78 -0.53 -3.06 -0.96 1.14 -1.17
C4 2.92 -0.94 -0.48 6.49 -2.40 -2.09
C5 3.68 -1.32 0.59 -0.31 -0.49 3.79
C6 3.02 -1.20 1.86 3.14 -1.01 -0.83
C7 1.73 -0.74 1.94 -0.01 0.05 2.56
C8 1.05 -0.34 0.84 0.91 0.66 -3.06
C9 -0.26 0.26 0.92 3.57 -4.12 9.72
C10 -0.99 0.72 0.08 -6.05 4.51 -8.89
C11 -2.40 1.28 0.20 1.65 0.64 -2.47
C12 -3.11 1.20 1.34 -2.06 0.17 0.57
C13 -4.40 1.67 1.51 -2.45 2.38 -2.12
C14 -5.01 2.37 0.37 7.47 -2.86 0.07
F15 -6.11 2.92 0.42 -5.37 2.18 0.76
C16 -4.24 2.55 -0.81 0.25 -0.51 -0.34
C17 -2.94 1.99 -0.92 -2.94 -0.51 4.47
C18 1.77 -0.43 -0.42 -8.55 2.66 -0.30
H19 2.46 -3.06 -2.27 2.34 0.26 -0.16
H20 3.97 -3.14 -3.19 2.46 -1.46 -5.82
H21 4.16 -3.33 -1.50 -0.36 -0.07 -0.43
H22 4.71 -1.73 0.61 -0.64 0.42 -0.52
H23 3.65 -1.47 2.74 -1.10 0.28 -0.72
H24 1.29 -0.63 2.94 0.03 -0.11 -0.61
H25 -0.70 0.17 2.02 0.92 0.23 -1.97
H26 -0.62 0.83 -1.00 -0.41 -0.23 1.31
H27 -2.75 0.66 2.14 1.16 -1.06 1.80
H28 -5.04 1.72 2.42 0.99 -0.60 -0.48
H29 -4.68 3.09 -1.69 0.39 -0.55 1.12
H30 -2.46 2.06 -1.79 2.02 0.29 -3.14
H31 1.21 -0.18 -1.40 1.15 -0.24 1.65

## C#Cc1cccnc1C#N

Energy above the relaxed shape: 3.32 eV

atom x y z Fx Fy Fz
C1 -1.35 -2.76 -0.58 -0.05 0.00 0.08
C2 -0.89 -1.70 -0.31 -0.32 -1.98 -0.93
C3 -0.19 -0.58 -0.21 2.73 7.28 2.70
C4 1.05 -0.21 -0.85 1.00 2.80 1.84
C5 1.82 1.09 -0.52 -5.30 -6.84 -1.09
C6 1.05 1.89 0.29 8.46 6.05 -1.81
N7 -0.04 1.79 0.81 -8.46 -5.14 3.56
C8 -0.70 0.44 0.74 3.21 2.41 -3.50
C9 -1.97 0.31 1.32 8.87 1.32 -5.91
N10 -2.79 0.19 2.01 -9.40 -1.32 7.06
H11 -2.02 -3.50 -0.55 -1.68 -2.52 -0.26
H12 1.45 -0.92 -1.51 0.56 -0.59 -0.79
H13 2.67 1.23 -1.07 1.78 0.88 -0.57
H14 1.60 2.97 0.49 -1.40 -2.33 -0.40

## C=C(C)/C=C\C=C/c1ccncc1

Energy above the relaxed shape: 0.69 eV

atom x y z Fx Fy Fz
C1 2.16 -2.52 -0.82 -1.97 0.27 0.07
C2 0.86 -2.85 -0.97 -0.07 0.02 0.49
C3 0.43 -4.03 -1.81 0.46 -0.41 1.96
C4 -0.28 -2.15 -0.24 3.65 -1.21 -2.32
C5 -0.35 -0.85 -0.19 -2.18 4.33 1.58
C6 0.50 0.22 -0.80 -1.03 -3.29 0.59
C7 0.48 1.50 -0.53 0.74 2.34 0.00
C8 -0.23 2.24 0.51 -0.84 -0.53 -0.06
C9 -0.55 1.67 1.76 1.25 -0.56 -1.24
C10 -1.24 2.42 2.63 -2.04 0.30 3.56
N11 -1.76 3.65 2.44 0.60 0.56 -1.29
C12 -1.46 4.19 1.24 0.63 -1.47 0.34
C13 -0.73 3.52 0.25 -0.02 -0.06 0.98
H14 2.90 -3.06 -1.35 0.71 -0.36 -0.36
H15 2.43 -1.67 -0.21 0.26 0.05 0.21
H16 1.29 -4.50 -2.23 0.45 -0.33 -0.30
H17 -0.24 -3.76 -2.57 -0.95 0.47 -1.03
H18 -0.08 -4.77 -1.15 0.24 0.38 -0.43
H19 -1.00 -2.80 0.10 -1.73 -1.04 0.98
H20 -1.25 -0.40 0.38 1.29 -0.78 -0.87
H21 1.11 -0.19 -1.56 0.74 0.14 -0.84
H22 1.10 2.16 -1.15 -0.19 -0.33 0.05
H23 -0.18 0.70 2.06 -0.03 0.17 -0.12
H24 -1.51 2.03 3.67 0.53 0.26 -1.50
H25 -1.75 5.18 1.03 -0.62 0.92 0.04
H26 -0.53 4.01 -0.67 0.13 0.17 -0.51

## N#CCC[C@@H](CO)CF

Energy above the relaxed shape: 0.48 eV

atom x y z Fx Fy Fz
N1 -2.29 2.06 1.69 2.57 -4.14 0.23
C2 -1.67 1.03 1.76 -3.35 5.00 -0.34
C3 -0.96 -0.21 1.80 2.31 0.49 0.79
C4 0.40 -0.09 0.99 -2.87 -1.80 -0.65
C5 0.20 0.37 -0.45 -0.42 0.43 0.78
C6 1.51 0.46 -1.13 0.03 -0.58 -2.16
O7 2.23 -0.74 -1.12 1.37 0.45 0.65
C8 -0.79 -0.44 -1.21 -1.42 -1.36 -1.48
F9 -0.37 -1.81 -1.30 -0.10 0.94 0.19
H10 -0.71 -0.40 2.87 -0.21 -0.17 -0.73
H11 -1.55 -1.00 1.41 -0.61 -0.82 -0.27
H12 1.02 0.56 1.49 1.52 1.54 1.13
H13 0.81 -1.08 1.02 0.41 -0.25 -0.09
H14 -0.21 1.39 -0.42 -0.16 0.06 -0.03
H15 2.12 1.19 -0.67 0.71 0.68 0.58
H16 1.38 0.78 -2.20 -0.12 -0.02 0.65
H17 1.71 -1.46 -1.42 -0.84 -0.60 -0.40
H18 -1.81 -0.49 -0.77 0.82 0.24 -0.11
H19 -0.93 -0.12 -2.29 0.39 -0.10 1.25

## CC[C@@H](Br)CCC(F)F

Energy above the relaxed shape: 1.22 eV

atom x y z Fx Fy Fz
C1 2.39 2.01 -0.88 -1.55 2.45 3.16
C2 1.45 1.26 0.09 1.89 1.30 2.87
C3 0.61 0.26 -0.50 -3.79 -1.54 -1.11
Br4 1.62 -1.17 -1.29 0.62 -0.61 -0.26
C5 -0.48 -0.37 0.47 0.48 2.84 -1.73
C6 -1.47 -1.25 -0.21 0.04 -1.61 3.81
C7 -2.48 -1.78 0.86 5.35 -3.41 -0.48
F8 -3.06 -0.82 1.43 -3.11 3.32 1.53
F9 -3.28 -2.69 0.32 -1.75 -0.20 -0.96
H10 1.79 2.59 -1.56 -0.02 -0.16 -0.63
H11 2.86 2.81 -0.21 -0.01 -1.26 -1.18
H12 3.06 1.36 -1.32 1.41 -0.93 -0.97
H13 2.06 0.75 0.93 -0.83 0.89 -1.31
H14 0.79 2.01 0.64 0.65 -0.77 -0.76
H15 0.02 0.64 -1.37 0.58 0.01 0.59
H16 0.03 -0.79 1.27 0.99 -1.37 1.55
H17 -0.98 0.51 0.91 -0.09 -0.03 -0.13
H18 -0.96 -2.10 -0.57 0.24 -0.89 -1.01
H19 -2.07 -0.75 -0.85 -1.34 1.41 -2.50
H20 -1.98 -2.38 1.67 0.23 0.58 -0.48

## FC/C=C/C=N\C(F)F

Energy above the relaxed shape: 0.18 eV

atom x y z Fx Fy Fz
F1 -0.68 -2.75 0.07 -0.09 0.12 -0.25
C2 -1.48 -2.06 -0.83 -0.02 0.70 0.48
C3 -1.16 -0.60 -0.84 0.46 -0.80 0.37
C4 -0.16 -0.06 -0.13 -0.66 1.04 -0.64
C5 0.04 1.41 -0.21 -0.75 -1.48 -0.56
N6 0.89 2.10 0.39 1.84 0.87 1.32
C7 1.83 1.46 1.31 0.38 0.21 -3.18
F8 2.66 0.56 0.62 -0.74 0.73 0.54
F9 2.64 2.38 1.82 -0.10 0.10 0.26
H10 -2.52 -2.17 -0.49 0.06 -0.24 -0.20
H11 -1.35 -2.49 -1.82 -0.07 -0.19 -0.07
H12 -1.79 0.01 -1.47 -0.06 0.16 -0.08
H13 0.49 -0.65 0.48 0.20 -0.32 0.19
H14 -0.64 1.94 -0.89 0.15 -0.13 0.24
H15 1.33 0.90 2.04 -0.60 -0.76 1.58